# Enthalpies of isomers of C5H7BF2O2, calculated (gas phase, 298.15 K, from a machine-learned potential, ±0.2 kcal/mol)

| isomer | ΔH relative to the lowest isomer listed (kcal/mol) |
| --- | --- |
| C=C(/C=C/B(O)O)C(F)F | 0.0 |
| C=C(/C=C\B(O)O)C(F)F | 3.2 |